A distorted molecule, calculated forces (hartree/bohr, ±0.00018) and positions (bohr). Atoms in the order of the SMILES, hydrogens last

# O=[N+]([O-])c1ccc([C@@H]2O[C@@H]2F)cc1

Energy above the relaxed shape: 0.1464 hartree

O1: force (0.0394, 0.0010, 0.0295); at (4.789, 0.403, 6.139)
N2: force (-0.1804, 0.0018, 0.0173); at (5.395, 0.124, 3.936)
O3: force (0.1167, 0.0042, -0.0357); at (7.224, 0.241, 2.810)
C4: force (-0.0108, -0.0139, -0.0186); at (2.941, -0.151, 2.378)
C5: force (0.0757, 0.0333, -0.0357); at (0.439, -0.303, 3.487)
C6: force (-0.0883, -0.0023, 0.1831); at (-1.546, -0.278, 1.701)
C7: force (0.1005, -0.0431, -0.0627); at (-1.490, -0.262, -0.702)
C8: force (-0.0629, -0.0111, -0.0047); at (-3.663, -0.579, -2.207)
O9: force (-0.0145, 0.0084, -0.0230); at (-3.147, -1.493, -4.697)
C10: force (0.0368, 0.0452, -0.0012); at (-3.987, 0.945, -4.487)
F11: force (-0.0328, -0.0539, 0.0228); at (-2.164, 3.013, -5.225)
C12: force (-0.0190, 0.0550, -0.0762); at (1.098, -0.798, -1.555)
C13: force (-0.1939, -0.0052, 0.1513); at (3.310, -0.348, -0.325)
H14: force (-0.0142, -0.0153, -0.0016); at (0.425, 0.341, 5.438)
H15: force (0.0483, 0.0093, -0.0273); at (-3.600, -0.419, 2.746)
H16: force (0.0494, 0.0253, -0.0221); at (-5.545, -1.480, -1.253)
H17: force (-0.0099, -0.0107, -0.0154); at (-5.759, 1.763, -5.002)
H18: force (-0.0123, -0.0173, 0.0025); at (1.449, -0.586, -3.593)
H19: force (0.1722, -0.0108, -0.0824); at (4.867, -0.480, -1.047)